**Enthalpies of isomers (calculated, isolated molecules, 298.15 K)**

**C11H13NO2 (±0.6 kcal/mol)**

{"isomer": "N[C@H]1C[C@@H](Cc2ccccc2)C(=O)O1", "delta_h_relative_to_the_lowest_isomer_listed_kcal_per_mol": 0.0}
{"isomer": "O=C1C[C@H](c2ccccc2)CN1CO", "delta_h_relative_to_the_lowest_isomer_listed_kcal_per_mol": 5.4}
{"isomer": "N[C@H]1C[C@H](Cc2ccccc2)OC1=O", "delta_h_relative_to_the_lowest_isomer_listed_kcal_per_mol": 5.6}
{"isomer": "O=C1C[C@H](O)CN1Cc1ccccc1", "delta_h_relative_to_the_lowest_isomer_listed_kcal_per_mol": 7.2}
{"isomer": "NC[C@H]1C[C@@H](c2ccccc2)C(=O)O1", "delta_h_relative_to_the_lowest_isomer_listed_kcal_per_mol": 7.5}
{"isomer": "O=C1C[C@H](CO)CN1c1ccccc1", "delta_h_relative_to_the_lowest_isomer_listed_kcal_per_mol": 8.0}
{"isomer": "CO[C@H]1CC(=O)N(c2ccccc2)C1", "delta_h_relative_to_the_lowest_isomer_listed_kcal_per_mol": 17.5}
{"isomer": "CON1C[C@H](c2ccccc2)CC1=O", "delta_h_relative_to_the_lowest_isomer_listed_kcal_per_mol": 50.4}

**C11H10ClNO (±0.6 kcal/mol)**

{"isomer": "N#Cc1ccc([C@H](CCl)CC=O)cc1", "delta_h_relative_to_the_lowest_isomer_listed_kcal_per_mol": 0.0}
{"isomer": "NC(=O)C=C=CCc1ccc(Cl)cc1", "delta_h_relative_to_the_lowest_isomer_listed_kcal_per_mol": 12.4}

**C6H13N3O (±0.2 kcal/mol)**

{"isomer": "NC[C@H]1NCC[C@@H]1/C=N\\O", "delta_h_relative_to_the_lowest_isomer_listed_kcal_per_mol": 0.0}
{"isomer": "NC[C@H]1NCC[C@H]1/C=N\\O", "delta_h_relative_to_the_lowest_isomer_listed_kcal_per_mol": 0.9}
{"isomer": "NC[C@H]1NCC[C@@H]1/C=N/O", "delta_h_relative_to_the_lowest_isomer_listed_kcal_per_mol": 1.2}
{"isomer": "NC[C@H]1NCC[C@H]1/C=N/O", "delta_h_relative_to_the_lowest_isomer_listed_kcal_per_mol": 1.9}

**C5H6N2 (±0.3 kcal/mol)**

{"isomer": "N#C/C=C\\C=C\\N", "delta_h_relative_to_the_lowest_isomer_listed_kcal_per_mol": 0.0}
{"isomer": "N#CCC=C=CN", "delta_h_relative_to_the_lowest_isomer_listed_kcal_per_mol": 23.5}
{"isomer": "C#CC[C@H](N)C#N", "delta_h_relative_to_the_lowest_isomer_listed_kcal_per_mol": 26.1}
{"isomer": "C#C[C@](C)(N)C#N", "delta_h_relative_to_the_lowest_isomer_listed_kcal_per_mol": 28.7}
{"isomer": "C#CCCC=[N+]=[N-]", "delta_h_relative_to_the_lowest_isomer_listed_kcal_per_mol": 58.6}